# Conformers, computed (gas phase, atoms numbered as in the SMILES, hydrogens last, ±0.4 kJ/mol)

## O=C(Nc1nncc(B(O)O)n1)[C@@H]1Cc2nnccc21

conformer  shape                                                                                           ΔE (kJ/mol)
1          O1-C2-N3-C4 178°; C2-N3-C4-N5 -6°; C7-C8-B9-O10 1°; C8-B9-O10-H23 -180°; C8-B9-O11-H24 0°       0.00
2          O1-C2-N3-C4 -179°; C2-N3-C4-N5 175°; C7-C8-B9-O10 -1°; C8-B9-O10-H23 -180°; C8-B9-O11-H24 180°  20.89
3          O1-C2-N3-C4 177°; C2-N3-C4-N5 -180°; C7-C8-B9-O10 4°; C8-B9-O10-H23 -179°; C8-B9-O11-H24 180°   21.17
4          O1-C2-N3-C4 177°; C2-N3-C4-N5 -8°; C7-C8-B9-O10 -180°; C8-B9-O10-H23 180°; C8-B9-O11-H24 180°   25.06

## C#CN(O)/C(F)=C/c1nsc(/C=C/S)n1

conformer  shape                                                                                                ΔE (kJ/mol)
1          C2-N3-O4-H17 116°; C2-N3-C5-F6 -173°; C5-C7-C8-N9 -180°; S10-C11-C12-C13 178°; C12-C13-S14-H21 177°  0.00
2          C2-N3-O4-H17 118°; C2-N3-C5-F6 -173°; C5-C7-C8-N9 0°; S10-C11-C12-C13 180°; C12-C13-S14-H21 178°     1.89
3          C2-N3-O4-H17 109°; C2-N3-C5-F6 -40°; C5-C7-C8-N9 -179°; S10-C11-C12-C13 -178°; C12-C13-S14-H21 1°    4.06
4          C2-N3-O4-H17 110°; C2-N3-C5-F6 -41°; C5-C7-C8-N9 179°; S10-C11-C12-C13 -179°; C12-C13-S14-H21 -178°  4.62
5          C2-N3-O4-H17 -109°; C2-N3-C5-F6 40°; C5-C7-C8-N9 1°; S10-C11-C12-C13 -179°; C12-C13-S14-H21 0°       5.85